**Reaction enthalpies from bond strengths (calculated, isolated molecules, 298.15 K, bond dissociation enthalpies in kJ/mol, from a machine-learned potential, ±2 kJ/mol)**

Nc1nc(CO)ns1 + F -> OCF + Nc1ncns1: ΔH 41 kJ/mol
  broken: C-C in Nc1nc(CO)ns1 430, F-H in F 570
  formed: C-F in OCF 488, C-H in Nc1ncns1 471

CS(=O)CC1CO1 + C -> CC(C1CO1)S(C)=O + [H][H]: ΔH 43 kJ/mol
  broken: C-H in CS(=O)CC1CO1 409, C-H in C 438
  formed: C-C in CC(C1CO1)S(C)=O 369, H-H in [H][H] 435

CPOC(C)=O + S -> CC(=O)S + CPO: ΔH 31 kJ/mol
  broken: C-O in CPOC(C)=O 294, S-H in S 380
  formed: C-S in CC(=O)S 310, O-H in CPO 333

CC(=[N+]=[N-])C(C)(C)C + ClCl -> Cl + CC(=[N+]=[N-])C(C)(C)CCl: ΔH -120 kJ/mol
  broken: H-C in CC(=[N+]=[N-])C(C)(C)C 426, Cl-Cl in ClCl 242
  formed: H-Cl in Cl 431, C-Cl in CC(=[N+]=[N-])C(C)(C)CCl 357